Relaxed molecules, computed positions (Å). Atoms in the order of the SMILES, hydrogens last

atom x y z
N1 3.64 0.65 -0.95
C2 2.50 0.54 -1.07
C3 1.05 0.39 -1.20
C4 0.42 0.02 0.14
C5 -1.07 -0.14 0.01
O6 -1.66 0.01 -1.03
C7 -1.85 -0.50 1.26
F8 -1.02 -0.64 2.35
H9 0.83 -0.37 -1.94
H10 0.63 1.32 -1.57
H11 0.63 0.78 0.90
H12 0.84 -0.91 0.54
H13 -2.58 0.28 1.46
H14 -2.37 -1.44 1.09

Bonds of each atom but hydrogen, with their lengths:
N1: C2 1.15
C2: N1 1.15, C3 1.46
C3: C2 1.46, C4 1.53, H9 1.08, H10 1.09
C4: C3 1.53, C5 1.50, H11 1.10, H12 1.10
C5: C4 1.50, O6 1.21, C7 1.52
O6: C5 1.21
C7: C5 1.52, F8 1.38, H13 1.09, H14 1.09
F8: C7 1.38

Double bond: C5=O6
Triple bond: N1#C2

SMILES: N#CCCC(=O)CF


atom x y z
O1 -2.16 0.16 2.66
C2 -1.14 0.71 2.35
O3 -1.04 2.05 2.21
C4 0.17 0.03 2.04
C5 0.32 -0.14 0.55
C6 1.09 0.75 -0.20
C7 1.20 0.61 -1.58
C8 0.53 -0.43 -2.23
S9 0.72 -0.55 -3.98
C10 -0.25 -1.32 -1.49
C11 -0.35 -1.17 -0.12
H12 -1.92 2.41 2.37
H13 0.99 0.62 2.43
H14 0.15 -0.94 2.53
H15 1.61 1.56 0.29
H16 1.81 1.30 -2.14
H17 0.00 -1.67 -4.14
H18 -0.77 -2.12 -1.99
H19 -0.96 -1.86 0.45

Bonds of each atom but hydrogen, with their lengths:
O1: C2 1.20
C2: O1 1.20, O3 1.35, C4 1.51
O3: C2 1.35, H12 0.96
C4: C2 1.51, C5 1.51, H13 1.08, H14 1.09
C5: C4 1.51, C6 1.40, C11 1.40
C6: C5 1.40, C7 1.39, H15 1.08
C7: C6 1.39, C8 1.40, H16 1.08
C8: C7 1.40, S9 1.76, C10 1.40
S9: C8 1.76, H17 1.34
C10: C8 1.40, C11 1.38, H18 1.08
C11: C5 1.40, C10 1.38, H19 1.08

Double bond: O1=C2
Aromatic bonds: C5:C6, C5:C11, C6:C7, C7:C8, C8:C10, C10:C11

SMILES: O=C(O)Cc1ccc(S)cc1


atom x y z
C1 1.98 -0.98 1.05
C2 1.01 -0.09 0.81
C3 0.66 1.02 1.76
C4 0.21 -0.18 -0.47
N5 -1.21 -0.40 -0.17
C6 -1.91 -1.04 -1.29
C7 0.36 1.12 -1.26
O8 1.33 1.38 -1.92
O9 -0.67 1.97 -1.11
H10 2.56 -0.93 1.96
H11 2.22 -1.75 0.34
H12 0.84 1.99 1.30
H13 1.27 0.95 2.67
H14 -0.39 0.98 2.05
H15 0.63 -0.98 -1.09
H16 -1.29 -0.97 0.66
H17 -1.46 -1.99 -1.57
H18 -1.88 -0.38 -2.15
H19 -2.95 -1.20 -1.01
H20 -1.31 1.48 -0.56

Bonds of each atom but hydrogen, with their lengths:
C1: C2 1.34, H10 1.08, H11 1.07
C2: C1 1.34, C3 1.50, C4 1.51
C3: C2 1.50, H12 1.09, H13 1.10, H14 1.09
C4: C2 1.51, N5 1.47, C7 1.53, H15 1.10
N5: C4 1.47, C6 1.47, H16 1.01
C6: N5 1.47, H17 1.09, H18 1.08, H19 1.09
C7: C4 1.53, O8 1.20, O9 1.34
O8: C7 1.20
O9: C7 1.34, H20 0.98

Double bonds: C1=C2, C7=O8

SMILES: C=C(C)[C@@H](NC)C(=O)O